## Calculated conformers (gas phase, atoms numbered as in the SMILES, hydrogens last, ±0.004 eV)

### CC(=O)c1cn(CO)cc1[C@H](C)c1ccc(/N=C/c2cn[nH]c2)[nH]1

conformer,shape,relative energy (eV)
1,C1-C2-C4-C5 7°; C5-N6-C7-O8 -106°; N6-C7-O8-H31 61°; C9-C10-C11-C12 -123°; C10-C11-C13-C14 -110°; hydrogen bond N24-H···O3 1.92 Å,0.000
2,C1-C2-C4-C5 8°; C5-N6-C7-O8 -75°; N6-C7-O8-H31 -64°; C9-C10-C11-C12 -125°; C10-C11-C13-C14 -111°; hydrogen bond N24-H···O3 1.92 Å,0.006
3,C1-C2-C4-C5 -1°; C5-N6-C7-O8 -77°; N6-C7-O8-H31 -64°; C9-C10-C11-C12 103°; C10-C11-C13-C14 104°,0.009
4,C1-C2-C4-C5 8°; C5-N6-C7-O8 -105°; N6-C7-O8-H31 62°; C9-C10-C11-C12 20°; C10-C11-C13-C14 -132°,0.084

### CC(=O)c1cn(COC(F)(F)F)cc1NN

conformer,shape,relative energy (eV)
1,C1-C2-C4-C5 -6°; C5-N6-C7-O8 100°; N6-C7-O8-C9 -96°; C7-O8-C9-F10 -63°; C13-C14-N15-N16 -23°; hydrogen bond N15-H···O3 2.13 Å,0.000
2,C1-C2-C4-C5 4°; C5-N6-C7-O8 78°; N6-C7-O8-C9 91°; C7-O8-C9-F10 177°; C13-C14-N15-N16 24°; hydrogen bond N15-H···O3 2.17 Å,0.013
3,C1-C2-C4-C5 -5°; C5-N6-C7-O8 -89°; N6-C7-O8-C9 -176°; C7-O8-C9-F10 -59°; C13-C14-N15-N16 -23°; hydrogen bond N15-H···O3 2.14 Å,0.014
4,C1-C2-C4-C5 -4°; C5-N6-C7-O8 -90°; N6-C7-O8-C9 -177°; C7-O8-C9-F10 -179°; C13-C14-N15-N16 -24°; hydrogen bond N15-H···O3 2.16 Å,0.017
5,C1-C2-C4-C5 -6°; C5-N6-C7-O8 76°; N6-C7-O8-C9 84°; C7-O8-C9-F10 -66°; C13-C14-N15-N16 -23°; hydrogen bond N15-H···O3 2.14 Å,0.021

### CC(=O)c1cnc(B(O)O)c(COc2cccc3cn[nH]c23)c1

conformer,shape,relative energy (eV)
1,C1-C2-C4-C5 178°; N6-C7-B8-O9 178°; C7-B8-O9-H28 -179°; C7-B8-O10-H29 0°; C7-C11-C12-O13 -174°; hydrogen bond O10-H···N6 2.15 Å,0.000
2,C1-C2-C4-C5 3°; N6-C7-B8-O9 -2°; C7-B8-O9-H28 0°; C7-B8-O10-H29 -180°; C7-C11-C12-O13 -171°; hydrogen bond O9-H···N6 2.15 Å,0.030
3,C1-C2-C4-C5 175°; N6-C7-B8-O9 11°; C7-B8-O9-H28 -3°; C7-B8-O10-H29 2°; C7-C11-C12-O13 -62°; hydrogen bond O9-H···N6 2.13 Å; hydrogen bond N21-H···O10 2.22 Å,0.114
4,C1-C2-C4-C5 1°; N6-C7-B8-O9 -7°; C7-B8-O9-H28 2°; C7-B8-O10-H29 178°; C7-C11-C12-O13 -102°; hydrogen bond O9-H···N6 2.12 Å,0.132
5,C1-C2-C4-C5 180°; N6-C7-B8-O9 118°; C7-B8-O9-H28 177°; C7-B8-O10-H29 173°; C7-C11-C12-O13 -45°,0.349

### CC(=O)c1cnc(C#CCCc2ncn[nH]2)c(C)c1

conformer,shape,relative energy (eV)
1,C1-C2-C4-C5 1°; C9-C10-C11-C12 -64°; C10-C11-C12-N13 -107°; hydrogen bond N16-H···N6 2.10 Å,0.000
2,C1-C2-C4-C5 0°; C9-C10-C11-C12 -62°; C10-C11-C12-N13 -106°; hydrogen bond N16-H···N6 2.11 Å,0.001
3,C1-C2-C4-C5 -177°; C9-C10-C11-C12 63°; C10-C11-C12-N13 104°; hydrogen bond N16-H···N6 2.13 Å,0.049
4,C1-C2-C4-C5 180°; C9-C10-C11-C12 65°; C10-C11-C12-N13 108°; hydrogen bond N16-H···N6 2.12 Å,0.049